Reaction energies, calculated (isolated molecules, 298.15 K, ±2 kJ/mol)

reaction	type	ΔH (kJ/mol)	ΔG (kJ/mol)
CC#COC(C)=O + C (methane) → C#COC(C)=O (acetoxyacetylene) + CC (ethane)	exchange of groups with methane	27.2	28.5
C=CCSCCl + [H][H] (hydrogen) → CCCSCCl	hydrogenation of the C=C bond	-120.2	-85.4
C=NC(=O)CNC(C)=O + C (methane) → C=NC(=O)CNC=O + CC (ethane)	exchange of groups with methane	37.4	34.6
COC(C)CCl + C (methane) → CCl (chloromethane) + COC(C)C	exchange of groups with methane	15.7	10.1
OCNCF + ClCl (chlorine) → OCNC(F)Cl + Cl (hydrogen chloride)	chlorination of a saturated carbon	-119.0	-117.3
C=CCC=NCCO + O (water) → OCCCC=NCCO	addition of water to the C=C bond	-38.0	11.2